Calculated reaction enthalpies from bond strengths (gas phase, 298.15 K, bond dissociation enthalpies in kcal/mol, from a machine-learned potential, ±0.7 kcal/mol)

CC12NCCC1C(S(N)(=O)=O)N([Si](C)(C)C)CS2 + CCl -> C + CC12NCC(Cl)C1C(S(N)(=O)=O)N([Si](C)(C)C)CS2: ΔH -8.6 kcal/mol
  broken: H-C in CC12NCCC1C(S(N)(=O)=O)N([Si](C)(C)C)CS2 98.5, C-Cl in CCl 83.6
  formed: H-C in C 104.7, C-Cl in CC12NCC(Cl)C1C(S(N)(=O)=O)N([Si](C)(C)C)CS2 86.0